Effects of one substituent, calculated (isolated molecules, 298.15 K, from a machine-learned potential, ±0.5 kcal/mol):

Bond dissociation enthalpy:

{"substituent": "4-pyridyl", "molecule": "FC(F)(F)C=C=CCc1ccncc1", "product": "[CH]=C=CC(F)(F)F + [CH2]c1ccncc1", "bond_dissociation_enthalpy_kcal_per_mol": 70.3}
{"substituent": "acetamido", "molecule": "CC(=O)NCC=C=CC(F)(F)F", "product": "[CH2]NC(C)=O + [CH]=C=CC(F)(F)F", "bond_dissociation_enthalpy_kcal_per_mol": 74.9}
{"substituent": "chloro", "molecule": "FC(F)(F)C=C=CCCl", "product": "[CH]=C=CC(F)(F)F + [CH2]Cl", "bond_dissociation_enthalpy_kcal_per_mol": 78.5}
{"substituent": "ethyl", "molecule": "CCCC=C=CC(F)(F)F", "product": "[CH2]CC + [CH]=C=CC(F)(F)F", "bond_dissociation_enthalpy_kcal_per_mol": 81.5}
{"substituent": "H", "molecule": "CC=C=CC(F)(F)F", "product": "[CH3] + [CH]=C=CC(F)(F)F", "bond_dissociation_enthalpy_kcal_per_mol": 82.1}
{"substituent": "methoxymethyl", "molecule": "COCCC=C=CC(F)(F)F", "product": "[CH2]COC + [CH]=C=CC(F)(F)F", "bond_dissociation_enthalpy_kcal_per_mol": 82.5}
{"substituent": "tert-butyl", "molecule": "CC(C)(C)CC=C=CC(F)(F)F", "product": "[CH2]C(C)(C)C + [CH]=C=CC(F)(F)F", "bond_dissociation_enthalpy_kcal_per_mol": 82.7}

{"substituent": "isopropyl", "molecule": "CC(C)c1ccc(P(C)(C)=O)cc1", "product": "CC(C)c1c[c]c(P(C)(C)=O)cc1 + [H]", "bond_dissociation_enthalpy_kcal_per_mol": 111.2}
{"substituent": "hydroxymethyl", "molecule": "CP(C)(=O)c1ccc(CO)cc1", "product": "CP(C)(=O)c1[c]cc(CO)cc1 + [H]", "bond_dissociation_enthalpy_kcal_per_mol": 111.3}
{"substituent": "H", "molecule": "dimethylphosphorylbenzene, CP(C)(=O)c1ccccc1", "product": "CP(C)(=O)c1[c]cccc1 + [H]", "bond_dissociation_enthalpy_kcal_per_mol": 111.4}
{"substituent": "vinyl", "molecule": "C=Cc1ccc(P(C)(C)=O)cc1", "product": "C=Cc1c[c]c(P(C)(C)=O)cc1 + [H]", "bond_dissociation_enthalpy_kcal_per_mol": 111.5}
{"substituent": "ethynyl", "molecule": "C#Cc1ccc(P(C)(C)=O)cc1", "product": "C#Cc1c[c]c(P(C)(C)=O)cc1 + [H]", "bond_dissociation_enthalpy_kcal_per_mol": 111.6}
{"substituent": "methoxycarbonyl", "molecule": "COC(=O)c1ccc(P(C)(C)=O)cc1", "product": "COC(=O)c1c[c]c(P(C)(C)=O)cc1 + [H]", "bond_dissociation_enthalpy_kcal_per_mol": 115.1}
{"substituent": "cyano", "molecule": "CP(C)(=O)c1ccc(C#N)cc1", "product": "CP(C)(=O)c1[c]cc(C#N)cc1 + [H]", "bond_dissociation_enthalpy_kcal_per_mol": 115.6}

Deprotonation enthalpy:

{"substituent": "carboxy", "molecule": "NC(O)C(=O)OCC(=O)O", "product": "NC([O-])C(=O)OCC(=O)O", "deprotonation_enthalpy_kcal_per_mol": 347.0}
{"substituent": "acetamido", "molecule": "CC(=O)NCOC(=O)C(N)O", "product": "CC(=O)NCOC(=O)C(N)[O-]", "deprotonation_enthalpy_kcal_per_mol": 347.9}
{"substituent": "methylsulfonyl", "molecule": "CS(=O)(=O)COC(=O)C(N)O", "product": "CS(=O)(=O)COC(=O)C(N)[O-]", "deprotonation_enthalpy_kcal_per_mol": 348.3}
{"substituent": "hydroxymethyl", "molecule": "NC(O)C(=O)OCCO", "product": "NC([O-])C(=O)OCCO", "deprotonation_enthalpy_kcal_per_mol": 349.0}
{"substituent": "acetyl", "molecule": "CC(=O)COC(=O)C(N)O", "product": "CC(=O)COC(=O)C(N)[O-]", "deprotonation_enthalpy_kcal_per_mol": 352.9}
{"substituent": "carbamoyl", "molecule": "NC(=O)COC(=O)C(N)O", "product": "NC(=O)COC(=O)C(N)[O-]", "deprotonation_enthalpy_kcal_per_mol": 353.0}
{"substituent": "cyano", "molecule": "N#CCOC(=O)C(N)O", "product": "N#CCOC(=O)C(N)[O-]", "deprotonation_enthalpy_kcal_per_mol": 353.6}
{"substituent": "nitro", "molecule": "NC(O)C(=O)OC[N+](=O)[O-]", "product": "NC([O-])C(=O)OC[N+](=O)[O-]", "deprotonation_enthalpy_kcal_per_mol": 354.2}
{"substituent": "trifluoromethyl", "molecule": "NC(O)C(=O)OCC(F)(F)F", "product": "NC([O-])C(=O)OCC(F)(F)F", "deprotonation_enthalpy_kcal_per_mol": 354.8}
{"substituent": "formyl", "molecule": "NC(O)C(=O)OCC=O", "product": "NC([O-])C(=O)OCC=O", "deprotonation_enthalpy_kcal_per_mol": 355.2}
{"substituent": "aminomethyl", "molecule": "NCCOC(=O)C(N)O", "product": "NCCOC(=O)C(N)[O-]", "deprotonation_enthalpy_kcal_per_mol": 355.6}
{"substituent": "chloro", "molecule": "NC(O)C(=O)OCCl", "product": "NC([O-])C(=O)OCCl", "deprotonation_enthalpy_kcal_per_mol": 356.0}
{"substituent": "methylthio", "molecule": "CSCOC(=O)C(N)O", "product": "CSCOC(=O)C(N)[O-]", "deprotonation_enthalpy_kcal_per_mol": 356.5}
{"substituent": "fluoro", "molecule": "NC(O)C(=O)OCF", "product": "NC([O-])C(=O)OCF", "deprotonation_enthalpy_kcal_per_mol": 356.7}
{"substituent": "bromo", "molecule": "NC(O)C(=O)OCBr", "product": "NC([O-])C(=O)OCBr", "deprotonation_enthalpy_kcal_per_mol": 357.1}
{"substituent": "phenyl", "molecule": "NC(O)C(=O)OCc1ccccc1", "product": "NC([O-])C(=O)OCc1ccccc1", "deprotonation_enthalpy_kcal_per_mol": 357.2}
{"substituent": "mercapto", "molecule": "NC(O)C(=O)OCS", "product": "NC([O-])C(=O)OCS", "deprotonation_enthalpy_kcal_per_mol": 358.7}
{"substituent": "acetoxy", "molecule": "CC(=O)OCOC(=O)C(N)O", "product": "CC(=O)OCOC(=O)C(N)[O-]", "deprotonation_enthalpy_kcal_per_mol": 359.0}
{"substituent": "hydroxy", "molecule": "NC(O)C(=O)OCO", "product": "NC([O-])C(=O)OCO", "deprotonation_enthalpy_kcal_per_mol": 359.3}
{"substituent": "methoxycarbonyl", "molecule": "COC(=O)COC(=O)C(N)O", "product": "COC(=O)COC(=O)C(N)[O-]", "deprotonation_enthalpy_kcal_per_mol": 359.9}
{"substituent": "ethynyl", "molecule": "C#CCOC(=O)C(N)O", "product": "C#CCOC(=O)C(N)[O-]", "deprotonation_enthalpy_kcal_per_mol": 360.1}
{"substituent": "dimethylamino", "molecule": "CN(C)COC(=O)C(N)O", "product": "CN(C)COC(=O)C(N)[O-]", "deprotonation_enthalpy_kcal_per_mol": 360.2}
{"substituent": "methoxy", "molecule": "COCOC(=O)C(N)O", "product": "COCOC(=O)C(N)[O-]", "deprotonation_enthalpy_kcal_per_mol": 360.9}
{"substituent": "benzyl", "molecule": "NC(O)C(=O)OCCc1ccccc1", "product": "NC([O-])C(=O)OCCc1ccccc1", "deprotonation_enthalpy_kcal_per_mol": 361.3}
{"substituent": "vinyl", "molecule": "C=CCOC(=O)C(N)O", "product": "C=CCOC(=O)C(N)[O-]", "deprotonation_enthalpy_kcal_per_mol": 362.2}
{"substituent": "amino", "molecule": "NCOC(=O)C(N)O", "product": "NCOC(=O)C(N)[O-]", "deprotonation_enthalpy_kcal_per_mol": 362.6}
{"substituent": "tert-butyl", "molecule": "CC(C)(C)COC(=O)C(N)O", "product": "CC(C)(C)COC(=O)C(N)[O-]", "deprotonation_enthalpy_kcal_per_mol": 363.2}
{"substituent": "cyclopropyl", "molecule": "NC(O)C(=O)OCC1CC1", "product": "NC([O-])C(=O)OCC1CC1", "deprotonation_enthalpy_kcal_per_mol": 363.3}
{"substituent": "H", "molecule": "COC(=O)C(N)O", "product": "COC(=O)C(N)[O-]", "deprotonation_enthalpy_kcal_per_mol": 363.4}
{"substituent": "methyl", "molecule": "CCOC(=O)C(N)O", "product": "CCOC(=O)C(N)[O-]", "deprotonation_enthalpy_kcal_per_mol": 363.4}
{"substituent": "isopropyl", "molecule": "CC(C)COC(=O)C(N)O", "product": "CC(C)COC(=O)C(N)[O-]", "deprotonation_enthalpy_kcal_per_mol": 363.4}
{"substituent": "ethyl", "molecule": "CCCOC(=O)C(N)O", "product": "CCCOC(=O)C(N)[O-]", "deprotonation_enthalpy_kcal_per_mol": 363.5}